Computed geometry of CC(C)[C@]12CCC[C@@H]1N[C@H](OC(=O)c1ncns1)CC2, C14H21N3O2S (isolated molecules, Å, at the energy minimum)

41
CC(C)[C@]12CCC[C@@H]1N[C@H](OC(=O)c1ncns1)CC2 C14H21N3O2S
C 2.1290 -0.3654 2.8051
C -1.5711 -0.5287 -1.1650
H 1.2249 -1.0642 -2.4446
H 1.0548 -2.5447 6.6699
C -0.7619 1.3790 -2.6931
H -2.1483 2.0178 -0.1451
H 0.9499 1.4382 -4.0514
H 1.1898 1.6085 -1.0556
C 1.7099 -2.1695 5.8994
N 1.2014 -1.4688 4.8497
N 1.1055 -0.1419 0.1077
N 3.0069 -2.3891 5.9723
C 1.3094 0.0196 -2.4236
H -3.4463 0.4532 -1.6721
H -1.3175 0.2610 1.4106
C -1.0939 1.7480 -0.1516
S 3.7041 -1.6920 4.6626
H -2.1377 -2.3444 -2.1573
H -0.5819 2.4540 -2.6275
C -0.7292 0.7771 -1.2818
H 0.0166 -0.0341 -4.1829
H -0.5359 2.6759 -0.3067
H -3.2263 0.2338 0.0640
C 0.7860 0.5808 -1.1148
H -0.8614 1.8470 2.0073
H -1.9089 -1.0048 -3.2669
H -3.6306 -1.1404 -0.9492
C 2.2015 -1.1353 4.0738
C -0.7034 1.1356 1.1968
O 3.1301 -0.0728 2.1926
H 2.1040 -0.3123 0.1509
H -0.5150 -1.8432 -2.5805
H 2.3604 0.2656 -2.5720
H -1.1812 -1.0811 -0.3086
C -3.0489 -0.2198 -0.9089
C 0.3966 0.6990 -3.4749
C -1.5131 -1.4758 -2.3663
H 1.4183 1.5592 1.3272
C 0.7501 0.6934 1.2364
H -1.7254 1.2488 -3.1854
O 0.8884 -0.0671 2.4593

Rotational constants (GHz): 0.766, 0.140, 0.132